## Electron affinities of radicals, computed (isolated molecules, 298.15 K, ±0.5 kcal/mol)

radical: anion, electron affinity (kcal/mol)
- [O]C1CCCC(C(F)(F)F)O1: [O-]C1CCCC(C(F)(F)F)O1, 65.8
- [O]C1CCCC(F)O1: [O-]C1CCCC(F)O1, 60.9
- [O]C1CCCC(S)O1: [O-]C1CCCC(S)O1, 61.7
- OC1CCCC([S])O1: OC1CCCC([S-])O1, 56.0
- [O]C1CCCC(c2ccccc2)O1: [O-]C1CCCC(c2ccccc2)O1, 59.5
- [O]C1CCCCO1: [O-]C1CCCCO1, 54.0
- [O]CC1CCCC(Br)O1: [O-]CC1CCCC(Br)O1, 51.4